Enthalpies of isomers, computed (isolated molecules, 298.15 K, ±0.3 kcal/mol):

C12H18OS2:

isomer: ΔH relative to the lowest isomer listed (kcal/mol)
O=C(C[C@@H]1CCSC1)[C@]12CC[C@H]1CCS2: 0.0
O=C(C[C@@H]1CCSC1)[C@@]12CC[C@@H]1CCS2: 0.5
O=C(C[C@@H]1CCSC1)[C@@]12CC[C@H]1CCS2: 21.0

C15H15NO:

C=C[C@@H](C=O)C[C@H](C=C)c1ccc(C#N)cc1: 0.0
C=C[C@@H](C=O)C[C@@H](C=C)c1ccc(C#N)cc1: 0.4